Enthalpies of isomers (calculated, isolated molecules, 298.15 K, machine-learned potential, ±0.009 eV)

**C6H10BrNOS**

isomer: relative enthalpy (eV)
- CC(=O)N[C@H]1CSC[C@@H]1Br: 0.000
- CC(=O)N[C@H]1CSC[C@H]1Br: 0.011

**C6H11NS**

- N[C@H]1C=CCC[C@@H]1S: 0.188
- C1N[C@H]2CC[C@H]2CS1: 0.795
- C=C/C=C/N(C)CS: 1.192
- N#CCCCCCS: 0.037
- C1C[C@H]2CNC[C@H]2S1: 0.000
- CC(C)/N=C/C=C\S: 0.645

**C7H14O2Si**

- CC(=O)O[C@H]1CC[C@H]([SiH3])C1: 0.001
- CC(=O)O[C@H]1CC[C@@H]([SiH3])C1: 0.000